# Reaction enthalpies from bond strengths (calculated, gas phase, 298.15 K, bond dissociation enthalpies in kJ/mol, ±2 kJ/mol)

C#Cc1ccnc(C(=O)OC)n1 + O (water) -> C#CO (hydroxyacetylene) + COC(=O)c1ncccn1
Broken: C-C in C#Cc1ccnc(C(=O)OC)n1 551.7, O-H in O (water) 496.4
Formed: C-O in C#CO (hydroxyacetylene) 512.3, C-H in COC(=O)c1ncccn1 446.3
ΔH = 1048.1 - 958.6 = 89.5 kJ/mol

O=C(CO)C(O)c1ccc(F)cc1 + ClCl (chlorine) -> O=C(CO)C(O)(Cl)c1ccc(F)cc1 + Cl (hydrogen chloride)
Broken: C-H in O=C(CO)C(O)c1ccc(F)cc1 311.4, Cl-Cl in ClCl (chlorine) 242.0
Formed: C-Cl in O=C(CO)C(O)(Cl)c1ccc(F)cc1 252.7, H-Cl in Cl (hydrogen chloride) 431.1
ΔH = 553.4 - 683.8 = -130.4 kJ/mol